Computed electron affinities of radicals (gas phase, 298.15 K, ±0.5 kcal/mol)

radical,anion,electron affinity (kcal/mol)
C1CC2C[N]CC2CO1,C1CC2C[N-]CC2CO1,17.1
c1ccc2c(CNC3CCC[N]CC3)cccc2c1,c1ccc2c(CNC3CCC[N-]CC3)cccc2c1,21.3
c1ccc2c(C[N]C3CCCNCC3)cccc2c1,c1ccc2c(C[N-]C3CCCNCC3)cccc2c1,30.4
O=C[C]1CCCC1C=Cc1cccnn1,O=C[C-]1CCCC1C=Cc1cccnn1,43.9
CC(=O)[C]1CCC1S,CC(=O)[C-]1CCC1S,45.1
[CH2]C(=O)C1CCC1S,[CH2-]C(=O)C1CCC1S,51.5
CCCC([O])CCl,CCCC([O-])CCl,57.3
CC(=O)C1CCC1[S],CC(=O)C1CCC1[S-],58.0
[CH2]S(=O)(=O)c1cncc(OC)c1,[CH2-]S(=O)(=O)c1cncc(OC)c1,59.4